Calculated isomers (isolated molecules, 298.15 K)

**C10H12N2 (±0.9 kJ/mol)**

| isomer | relative enthalpy (kJ/mol) |
| --- | --- |
| C=C(/C=C\c1ccncc1)CN | 23 |
| C=C(/C=C/c1ccncc1)CN | 0 |

**C13H25NO (±3 kJ/mol)**

| isomer | relative enthalpy (kJ/mol) |
| --- | --- |
| O[C@H]1CCC[C@@H]2CNCCCC[C@@H]2CC1 | 86 |
| CO[C@H]1CCC[C@H]2C[C@@H](CN)[C@H](C)C[C@@H]21 | 0 |

**C5H7NO3 (±1.7 kJ/mol)**

| isomer | relative enthalpy (kJ/mol) |
| --- | --- |
| COC[C@](O)(C#N)C=O | 113 |
| COC(=O)[C@](C)(O)C#N | 0 |

**C11H19NO4S (±1.1 kJ/mol)**

| isomer | relative enthalpy (kJ/mol) |
| --- | --- |
| CCO[C@H]1CCN([C@@H](CC(=O)O)C(C)=O)CS1 | 11 |
| CCO[C@H]1CCN([C@H](CC(=O)O)C(C)=O)CS1 | 0 |

**C6H7FO2 (±0.8 kJ/mol)**

| isomer | relative enthalpy (kJ/mol) |
| --- | --- |
| O=C(O)/C(=C\F)C1CC1 | 15 |
| O=C(O)/C(=C/F)C1CC1 | 0 |

**C19H30O3S2 (±1.4 kJ/mol)**

| isomer | relative enthalpy (kJ/mol) |
| --- | --- |
| CS[C@H]1SCO[C@]2(C(=O)OC3CCCCC3)[C@H]1CC[C@@H]1CCC[C@H]12 | 11 |
| CS[C@H]1SCO[C@@]2(C(=O)OC3CCCCC3)[C@H]1CC[C@H]1CCC[C@H]12 | 0 |